## Deprotonation enthalpies of NC(=O)C=CC(C=O)C(=O)O, computed (isolated molecules, 298.15 K, ±0.02 eV)

{"ion_formed": "NC(=O)C=C[C-](C=O)C(=O)O", "atom": "C", "deprotonation_enthalpy_ev": 13.512}
{"ion_formed": "NC(=O)C=CC(C=O)C(=O)[O-]", "atom": "O", "deprotonation_enthalpy_ev": 14.249}